Effects of one substituent (calculated, isolated molecules, 298.15 K, ±0.02 eV):

Bond dissociation enthalpy:

substituent,molecule,product,bond dissociation enthalpy (eV)
2-thienyl,O=[N+]([O-])c1ccc(CCc2cccs2)cc1,O=[N+]([O-])c1ccc(C[CH]c2cccs2)cc1 + [H],3.729
formyl,O=CCCc1ccc([N+](=O)[O-])cc1,O=C[CH]Cc1ccc([N+](=O)[O-])cc1 + [H],3.946
amino,NCCc1ccc([N+](=O)[O-])cc1,N[CH]Cc1ccc([N+](=O)[O-])cc1 + [H],3.990
hydroxy,O=[N+]([O-])c1ccc(CCO)cc1,O=[N+]([O-])c1ccc(C[CH]O)cc1 + [H],4.139
aminomethyl,NCCCc1ccc([N+](=O)[O-])cc1,NC[CH]Cc1ccc([N+](=O)[O-])cc1 + [H],4.314
cyanomethyl,N#CCCCc1ccc([N+](=O)[O-])cc1,N#CC[CH]Cc1ccc([N+](=O)[O-])cc1 + [H],4.367
H,CCc1ccc([N+](=O)[O-])cc1,[CH2]Cc1ccc([N+](=O)[O-])cc1 + [H],4.421

Proton affinity:

substituent,molecule,product,proton affinity (eV)
bromo,COCNC(=O)CBr,COCNC(=[OH+])CBr,8.967
mercapto,COCNC(=O)CS,COCNC(=[OH+])CS,9.126
methylsulfonyl,COCNC(=O)CS(C)(=O)=O,COCNC(=[OH+])CS(C)(=O)=O,9.159
nitrosooxy,COCNC(=O)CON=O,COCNC(=[OH+])CON=O,9.172
methylperoxy,COCNC(=O)COOC,COCNC(=[OH+])COOC,9.227
carboxy,COCNC(=O)CC(=O)O,COCNC(=[OH+])CC(=O)O,9.276
H,COCNC(C)=O,COCNC(C)=[OH+],9.291
methylthio,COCNC(=O)CSC,COCNC(=[OH+])CSC,9.326
methyl,CCC(=O)NCOC,CCC(=[OH+])NCOC,9.332
ethyl,CCCC(=O)NCOC,CCCC(=[OH+])NCOC,9.355
cyclopropyl,COCNC(=O)CC1CC1,COCNC(=[OH+])CC1CC1,9.393
acetyl,COCNC(=O)CC(C)=O,COCNC(=[OH+])CC(C)=O,9.403
tert-butyl,COCNC(=O)CC(C)(C)C,COCNC(=[OH+])CC(C)(C)C,9.439
isopropyl,COCNC(=O)CC(C)C,COCNC(=[OH+])CC(C)C,9.457
hydroxymethyl,COCNC(=O)CCO,COCNC(=[OH+])CCO,9.481
phenyl,COCNC(=O)Cc1ccccc1,COCNC(=[OH+])Cc1ccccc1,9.490
amino,COCNC(=O)CN,COCNC(=[OH+])CN,9.524
4-methylphenyl,COCNC(=O)Cc1ccc(C)cc1,COCNC(=[OH+])Cc1ccc(C)cc1,9.540
acetamido,COCNC(=O)CNC(C)=O,COCNC(=[OH+])CNC(C)=O,9.554
aminomethyl,COCNC(=O)CCN,COCNC(=[OH+])CCN,9.843

substituent,molecule,product,proton affinity (eV)
cyano,N#Cc1csc(O)n1,N#Cc1csc(O)[nH+]1,8.678
trifluoromethyl,Oc1nc(C(F)(F)F)cs1,Oc1[nH+]c(C(F)(F)F)cs1,8.818
methylsulfonyl,CS(=O)(=O)c1csc(O)n1,CS(=O)(=O)c1csc(O)[nH+]1,9.056
bromo,Oc1nc(Br)cs1,Oc1[nH+]c(Br)cs1,9.058
formyl,O=Cc1csc(O)n1,O=Cc1csc(O)[nH+]1,9.092
hydroxy,Oc1csc(O)n1,Oc1csc(O)[nH+]1,9.141
carbamoyl,NC(=O)c1csc(O)n1,NC(=O)c1csc(O)[nH+]1,9.169
ethynyl,C#Cc1csc(O)n1,C#Cc1csc(O)[nH+]1,9.234
acetyl,CC(=O)c1csc(O)n1,CC(=O)c1csc(O)[nH+]1,9.254
acetoxy,CC(=O)Oc1csc(O)n1,CC(=O)Oc1csc(O)[nH+]1,9.307
methylthio,CSc1csc(O)n1,CSc1csc(O)[nH+]1,9.358
methyl,Cc1csc(O)n1,Cc1csc(O)[nH+]1,9.414
phenyl,Oc1nc(-c2ccccc2)cs1,Oc1[nH+]c(-c2ccccc2)cs1,9.448
hydroxymethyl,OCc1csc(O)n1,OCc1csc(O)[nH+]1,9.449
ethyl,CCc1csc(O)n1,CCc1csc(O)[nH+]1,9.450
dimethylamino,CN(C)c1csc(O)n1,CN(C)c1csc(O)[nH+]1,9.469
cyclopropyl,Oc1nc(C2CC2)cs1,Oc1[nH+]c(C2CC2)cs1,9.508
tert-butyl,CC(C)(C)c1csc(O)n1,CC(C)(C)c1csc(O)[nH+]1,9.514
benzyl,Oc1nc(Cc2ccccc2)cs1,Oc1[nH+]c(Cc2ccccc2)cs1,9.599
aminomethyl,NCc1csc(O)n1,NCc1csc(O)[nH+]1,9.622